Bond dissociation enthalpies of COc1cc(C)c(S)c(OC(C)CCO)c1, calculated (gas phase, 298.15 K, from a machine-learned potential, ±3 kJ/mol)

| bond | radicals formed | bond dissociation enthalpy (kJ/mol) |
| --- | --- | --- |
| C-H | COc1[c]c(OC(C)CCO)c(S)c(C)c1 + [H] | 478 |
| C-H | COc1[c]c(C)c(S)c(OC(C)CCO)c1 + [H] | 474 |
| O-H | COc1cc(C)c(S)c(OC(C)CC[O])c1 + [H] | 441 |
| C-C | COc1c[c]c(S)c(OC(C)CCO)c1 + [CH3] | 436 |
| C-O | COc1c[c]c(S)c(C)c1 + CC([O])CCO | 432 |
| C-H | [CH2]C(CCO)Oc1cc(OC)cc(C)c1S + [H] | 428 |
| C-O | C[O] + Cc1c[c]cc(OC(C)CCO)c1S | 426 |
| C-H | COc1cc(C)c(S)c(OC(C)[CH]CO)c1 + [H] | 422 |
| C-H | [CH2]Oc1cc(C)c(S)c(OC(C)CCO)c1 + [H] | 408 |
| C-H | COc1cc(C)c(S)c(O[C](C)CCO)c1 + [H] | 403 |
| C-O | [CH2]CC(C)Oc1cc(OC)cc(C)c1S + [OH] | 398 |
| C-H | COc1cc(C)c(S)c(OC(C)C[CH]O)c1 + [H] | 397 |
| C-H | [CH2]c1cc(OC)cc(OC(C)CCO)c1S + [H] | 382 |
| C-S | COc1cc(C)[c]c(OC(C)CCO)c1 + [SH] | 377 |
| C-C | C[CH]Oc1cc(OC)cc(C)c1S + [CH2]CO | 371 |
| C-C | [CH2]C(C)Oc1cc(OC)cc(C)c1S + [CH2]O | 370 |
| C-C | COc1cc(C)c(S)c(O[CH]CCO)c1 + [CH3] | 369 |
| S-H | COc1cc(C)c([S])c(OC(C)CCO)c1 + [H] | 323 |
| C-O | COc1cc(C)c(S)c([O])c1 + C[CH]CCO | 252 |
| C-O | [CH3] + Cc1cc([O])cc(OC(C)CCO)c1S | 251 |